Heats of reaction, computed (isolated molecules, 298.15 K, ±3 kJ/mol)

{"reaction": "C[Si](C)(C)CC(=O)OO[N+](=O)[O-] + methane (C) ⇌ CC[Si](C)(C)C + O=COO[N+](=O)[O-]", "heat_of_reaction_kj_per_mol": 72}
{"reaction": "C[Si](C)(C)CC(=O)OO[N+](=O)[O-] + chlorine (ClCl) ⇌ C[Si](C)(CCl)CC(=O)OO[N+](=O)[O-] + hydrogen chloride (Cl)", "heat_of_reaction_kj_per_mol": -104}
{"reaction": "N#Cc1ccc(CC(=O)OO[N+](=O)[O-])cc1 + nitric acid (O[N+](=O)[O-]) ⇌ N#Cc1ccc(CC(=O)OO[N+](=O)[O-])c([N+](=O)[O-])c1 + water (O)", "heat_of_reaction_kj_per_mol": -107}
{"reaction": "N#Cc1ccc(CC(=O)OO[N+](=O)[O-])cc1 + methane (C) ⇌ hydrogen cyanide (C#N) + Cc1ccc(CC(=O)OO[N+](=O)[O-])cc1", "heat_of_reaction_kj_per_mol": 33}
{"reaction": "NCC(=O)OO[N+](=O)[O-] + methane (C) ⇌ peroxyacetyl nitrate (CC(=O)OO[N+](=O)[O-]) + methylamine (CN)", "heat_of_reaction_kj_per_mol": 16}
{"reaction": "NCC(=O)OO[N+](=O)[O-] + chlorine (ClCl) ⇌ NC(Cl)C(=O)OO[N+](=O)[O-] + hydrogen chloride (Cl)", "heat_of_reaction_kj_per_mol": -121}
{"reaction": "Nc1ccc(CC(=O)OO[N+](=O)[O-])cc1 + chlorine (ClCl) ⇌ Nc1ccc(CC(=O)OO[N+](=O)[O-])c(Cl)c1 + hydrogen chloride (Cl)", "heat_of_reaction_kj_per_mol": -125}
{"reaction": "Nc1ccc(CC(=O)OO[N+](=O)[O-])cc1 + nitric acid (O[N+](=O)[O-]) ⇌ Nc1ccc(CC(=O)OO[N+](=O)[O-])c([N+](=O)[O-])c1 + water (O)", "heat_of_reaction_kj_per_mol": -121}
{"reaction": "O=C(CB(O)O)OO[N+](=O)[O-] + chlorine (ClCl) ⇌ O=C(OO[N+](=O)[O-])C(Cl)B(O)O + hydrogen chloride (Cl)", "heat_of_reaction_kj_per_mol": -86}
{"reaction": "O=C(CB(O)O)OO[N+](=O)[O-] + methane (C) ⇌ CB(O)O + peroxyacetyl nitrate (CC(=O)OO[N+](=O)[O-])", "heat_of_reaction_kj_per_mol": 18}
{"reaction": "O=C(CBr)OO[N+](=O)[O-] + ammonia (N) ⇌ NCC(=O)OO[N+](=O)[O-] + hydrogen bromide (Br)", "heat_of_reaction_kj_per_mol": -4}
{"reaction": "O=C(CBr)OO[N+](=O)[O-] + methane (C) ⇌ bromoethane (CCBr) + O=COO[N+](=O)[O-]", "heat_of_reaction_kj_per_mol": 17}
{"reaction": "O=C(CCCl)OO[N+](=O)[O-] + methane (C) ⇌ CCC(=O)OO[N+](=O)[O-] + chloromethane (CCl)", "heat_of_reaction_kj_per_mol": 10}
{"reaction": "O=C(CCCl)OO[N+](=O)[O-] + methane (C) ⇌ peroxyacetyl nitrate (CC(=O)OO[N+](=O)[O-]) + chloroethane (CCCl)", "heat_of_reaction_kj_per_mol": 2}
{"reaction": "O=C(CCF)OO[N+](=O)[O-] + methane (C) ⇌ CCCF + O=COO[N+](=O)[O-]", "heat_of_reaction_kj_per_mol": 39}
{"reaction": "O=C(CCF)OO[N+](=O)[O-] + chlorine (ClCl) ⇌ O=C(CC(F)Cl)OO[N+](=O)[O-] + hydrogen chloride (Cl)", "heat_of_reaction_kj_per_mol": -123}